Bond dissociation enthalpies (computed, isolated molecules, 298.15 K, machine-learned potential, ±2 kJ/mol)

**O=C(O)COC(=O)NC[N+](=O)[O-]**

| bond | radicals formed | bond dissociation enthalpy (kJ/mol) |
| --- | --- | --- |
| C-N | [CH2]NC(=O)OCC(=O)O + O=[N+][O-] | 234 |
| C-O | [CH2]C(=O)O + [O]C(=O)NC[N+](=O)[O-] | 358 |
| C-H | O=C(O)COC(=O)N[CH][N+](=O)[O-] + hydrogen atom ([H]) | 373 |
| C-C | O=[C]O + [CH2]OC(=O)NC[N+](=O)[O-] | 378 |
| C-H | O=C(O)[CH]OC(=O)NC[N+](=O)[O-] + hydrogen atom ([H]) | 391 |
| C-N | [NH]C(=O)OCC(=O)O + [CH2][N+](=O)[O-] | 409 |
| C-N | O=[C]OCC(=O)O + [NH]C[N+](=O)[O-] | 431 |
| C-O | [O]CC(=O)O + O=[C]NC[N+](=O)[O-] | 432 |
| C-O | O=[C]COC(=O)NC[N+](=O)[O-] + hydroxyl radical ([OH]) | 458 |
| O-H | [O]C(=O)COC(=O)NC[N+](=O)[O-] + hydrogen atom ([H]) | 468 |
| N-H | O=C(O)COC(=O)[N]C[N+](=O)[O-] + hydrogen atom ([H]) | 471 |

**NC(=O)c1cc(O)on1**

| bond | radicals formed | bond dissociation enthalpy (kJ/mol) |
| --- | --- | --- |
| O-H | NC(=O)c1cc([O])on1 + hydrogen atom ([H]) | 330 |
| C-N | amino radical ([NH2]) + O=[C]c1cc(O)on1 | 434 |
| C-C | N[C]=O + Oc1c[c]no1 | 440 |
| N-H | [NH]C(=O)c1cc(O)on1 + hydrogen atom ([H]) | 487 |
| C-O | NC(=O)c1c[c]on1 + hydroxyl radical ([OH]) | 499 |
| C-H | NC(=O)c1[c]c(O)on1 + hydrogen atom ([H]) | 521 |

**COCCC(N)(C#N)C(C)=O**

| bond | radicals formed | bond dissociation enthalpy (kJ/mol) |
| --- | --- | --- |
| C-C | [CH2]COC + CC(=O)[C](N)C#N | 263 |
| C-C | COCC[C](N)C#N + acetyl radical (C[C]=O) | 264 |
| C-N | COCC[C](C#N)C(C)=O + amino radical ([NH2]) | 301 |
| C-O | methyl radical ([CH3]) + CC(=O)C(N)(C#N)CC[O] | 356 |
| C-C | COCCC(N)([C]=O)C#N + methyl radical ([CH3]) | 362 |
| C-O | methoxy radical (C[O]) + [CH2]CC(N)(C#N)C(C)=O | 363 |
| C-C | [CH2]OC + [CH2]C(N)(C#N)C(C)=O | 371 |
| C-C | COCC[C](N)C(C)=O + [C]#N | 394 |
| C-H | CO[CH]CC(N)(C#N)C(C)=O + hydrogen atom ([H]) | 398 |
| C-H | [CH2]C(=O)C(N)(C#N)CCOC + hydrogen atom ([H]) | 402 |
| C-H | [CH2]OCCC(N)(C#N)C(C)=O + hydrogen atom ([H]) | 407 |
| C-H | COC[CH]C(N)(C#N)C(C)=O + hydrogen atom ([H]) | 424 |
| N-H | COCCC([NH])(C#N)C(C)=O + hydrogen atom ([H]) | 428 |